Calculated reaction energies (gas phase, 298.15 K, ±0.9 kcal/mol)

| reaction | type | ΔH (kcal/mol) | ΔG (kcal/mol) |
| --- | --- | --- | --- |
| CN(C)c1ccc2ccc([N+](=O)[O-])nc2c1 + chlorine, ClCl -> CN(CCl)c1ccc2ccc([N+](=O)[O-])nc2c1 + hydrogen chloride, Cl | chlorination of a saturated carbon | -32.3 | -31.2 |
| CN(C)c1ccc2ccc([N+](=O)[O-])nc2c1 + nitric acid, O[N+](=O)[O-] -> CN(C)c1cc([N+](=O)[O-])c2ccc([N+](=O)[O-])nc2c1 + water, O | nitration of the aromatic ring with nitric acid | -26.3 | -25.0 |
| CN(C)c1ccc2ccc([N+](=O)[O-])nc2c1 + chlorine, ClCl -> CN(C)c1cc2nc([N+](=O)[O-])ccc2cc1Cl + hydrogen chloride, Cl | chlorination of the aromatic ring | -26.1 | -24.9 |
| CN(C)c1ccc2ccc([N+](=O)[O-])nc2c1 + nitric acid, O[N+](=O)[O-] -> CN(C)c1ccc2cc([N+](=O)[O-])c([N+](=O)[O-])nc2c1 + water, O | nitration of the aromatic ring with nitric acid | -21.5 | -20.2 |
| CN(C)c1ccc2cccnc2c1 + chlorine, ClCl -> CN(CCl)c1ccc2cccnc2c1 + hydrogen chloride, Cl | chlorination of a saturated carbon | -33.0 | -32.0 |
| CN(C)c1ccc2cccnc2c1 + nitric acid, O[N+](=O)[O-] -> CN(C)c1cc([N+](=O)[O-])c2cccnc2c1 + water, O | nitration of the aromatic ring with nitric acid | -27.7 | -26.4 |
| CN(C)c1ccc2cccnc2c1 + chlorine, ClCl -> CN(C)c1cc(Cl)c2cccnc2c1 + hydrogen chloride, Cl | chlorination of the aromatic ring | -29.6 | -29.0 |
| CN(C)c1ccc2cccnc2c1 + chlorine, ClCl -> CN(C)c1ccc2c(Cl)ccnc2c1 + hydrogen chloride, Cl | chlorination of the aromatic ring | -29.9 | -29.4 |
| COC(=O)c1ccc2ccc(Br)nc2c1 + hydrogen chloride, Cl -> COC(=O)c1ccc2ccc(Cl)nc2c1 + hydrogen bromide, Br | exchange of bromine for chlorine | 0.6 | 0.5 |
| COC(=O)c1ccc2ccc(Br)nc2c1 + chlorine, ClCl -> O=C(OCCl)c1ccc2ccc(Br)nc2c1 + hydrogen chloride, Cl | chlorination of a saturated carbon | -26.4 | -25.9 |
| COC(=O)c1ccc2ccc(Br)nc2c1 + chlorine, ClCl -> COC(=O)c1cc(Cl)c2ccc(Br)nc2c1 + hydrogen chloride, Cl | chlorination of the aromatic ring | -28.5 | -28.0 |
| COC(=O)c1ccc2ccc(Br)nc2c1 + nitric acid, O[N+](=O)[O-] -> COC(=O)c1cc2nc(Br)ccc2cc1[N+](=O)[O-] + water, O | nitration of the aromatic ring with nitric acid | -22.6 | -21.0 |
| COC(=O)c1ccc2ccc(C#N)nc2c1 + methane, C -> methyl formate, COC=O + Cc1ccc2ccc(C#N)nc2c1 | exchange of groups with methane | 8.4 | 5.8 |
| COC(=O)c1ccc2ccc(C#N)nc2c1 + water, O -> COC(=O)c1ccc2ccc(C(N)=O)nc2c1 | addition of water to the C≡N bond | -24.9 | -13.5 |
| COC(=O)c1ccc2ccc(C#N)nc2c1 + methane, C -> hydrogen cyanide, C#N + COC(=O)c1ccc2ccc(C)nc2c1 | exchange of groups with methane | 3.7 | 2.7 |
| COC(=O)c1ccc2ccc(C#N)nc2c1 + water, O -> methanol, CO + N#Cc1ccc2ccc(C(=O)O)cc2n1 | hydrolysis of the C(=O)-O bond | 5.3 | 4.1 |